# Calculated effects of one substituent (isolated molecules, 298.15 K, from a machine-learned potential, ±0.02 eV)

## Bond dissociation enthalpy

substituent	molecule	product	bond dissociation enthalpy (eV)
carbamoyl	NC(=O)c1ccncn1	NC(=O)c1c[c]ncn1 + [H]	4.661
methylthio	CSc1ccncn1	CSc1c[c]ncn1 + [H]	4.654
mercapto	Sc1ccncn1	Sc1c[c]ncn1 + [H]	4.652
cyano	N#Cc1ccncn1	N#Cc1c[c]ncn1 + [H]	4.669
4-nitrophenyl	O=[N+]([O-])c1ccc(-c2ccncn2)cc1	O=[N+]([O-])c1ccc(-c2c[c]ncn2)cc1 + [H]	4.651
allyl	C=CCc1ccncn1	C=CCc1c[c]ncn1 + [H]	4.637
acetamido	CC(=O)Nc1ccncn1	CC(=O)Nc1c[c]ncn1 + [H]	4.671
vinyl	C=Cc1ccncn1	C=Cc1c[c]ncn1 + [H]	4.631

substituent	molecule	product	bond dissociation enthalpy (eV)
cyano	CCc1cc(C#N)[nH]n1	CCC1=N[N]C(C#N)=C1 + [H]	4.562
carboxy	CCc1cc(C(=O)O)[nH]n1	CCC1=N[N]C(C(=O)O)=C1 + [H]	4.743
carbamoyl	CCc1cc(C(N)=O)[nH]n1	CCC1=N[N]C(C(N)=O)=C1 + [H]	4.527
vinyl	C=Cc1cc(CC)n[nH]1	C=CC1=CC(CC)=N[N]1 + [H]	4.269
methoxy	CCc1cc(OC)[nH]n1	CCC1=N[N]C(OC)=C1 + [H]	4.073
dimethylamino	CCc1cc(N(C)C)[nH]n1	CCC1=N[N]C(N(C)C)=C1 + [H]	3.741
amino	CCc1cc(N)[nH]n1	CCC1=N[N]C(N)=C1 + [H]	3.875
methyl	CCc1cc(C)[nH]n1	CCC1=N[N]C(C)=C1 + [H]	4.437

## Deprotonation enthalpy

substituent	molecule	product	deprotonation enthalpy (eV)
carbamoyl	NC(=O)C1CC(=O)N(c2ccccc2)C1	NC(=O)[C-]1CC(=O)N(c2ccccc2)C1	15.607
carboxy	O=C(O)C1CC(=O)N(c2ccccc2)C1	O=C(O)[C-]1CC(=O)N(c2ccccc2)C1	15.337
nitro	O=C1CC([N+](=O)[O-])CN1c1ccccc1	O=C1C[C-]([N+](=O)[O-])CN1c1ccccc1	14.764
methylsulfonyl	CS(=O)(=O)C1CC(=O)N(c2ccccc2)C1	CS(=O)(=O)[C-]1CC(=O)N(c2ccccc2)C1	15.411
cyano	N#CC1CC(=O)N(c2ccccc2)C1	N#C[C-]1CC(=O)N(c2ccccc2)C1	15.590
methoxycarbonyl	COC(=O)C1CC(=O)N(c2ccccc2)C1	COC(=O)[C-]1CC(=O)N(c2ccccc2)C1	15.469
formyl	O=CC1CC(=O)N(c2ccccc2)C1	O=C[C-]1CC(=O)N(c2ccccc2)C1	15.164
acetyl	CC(=O)C1CC(=O)N(c2ccccc2)C1	CC(=O)[C-]1CC(=O)N(c2ccccc2)C1	15.289